# Reaction enthalpies from bond strengths, calculated (isolated molecules, 298.15 K, bond dissociation enthalpies in kcal/mol, machine-learned potential, ±0.5 kcal/mol)

CC(=O)C=CCC1CC1 + hydrogen chloride, Cl → CC(=O)C=CCC1CC1Cl + hydrogen, [H][H]; broken C-H in CC(=O)C=CCC1CC1 108.9, Cl-H in hydrogen chloride, Cl 103.0; formed C-Cl in CC(=O)C=CCC1CC1Cl 91.7, H-H in hydrogen, [H][H] 104.1; ΔH 211.9 - 195.8 = 16.1 kcal/mol

CP(C)C(=O)CC(=O)C1CCC1 + bromine, BrBr → CP(C)C(=O)CC(=O)Br + bromocyclobutane, BrC1CCC1; broken C-C in CP(C)C(=O)CC(=O)C1CCC1 87.3, Br-Br in bromine, BrBr 46.0; formed C-Br in CP(C)C(=O)CC(=O)Br 69.1, C-Br in bromocyclobutane, BrC1CCC1 73.0; ΔH 133.3 - 142.1 = -8.8 kcal/mol